Reaction enthalpies from bond strengths (computed, isolated molecules, 298.15 K, bond dissociation enthalpies in kJ/mol, machine-learned potential, ±2 kJ/mol):

NC(C(=O)O)C(=O)NCc1ccccc1 + chlorine, ClCl → hydrogen chloride, Cl + NC(C(=O)O)C(=O)NCc1ccc(Cl)cc1
Broken: H-C in NC(C(=O)O)C(=O)NCc1ccccc1 473, Cl-Cl in chlorine, ClCl 242
Formed: H-Cl in hydrogen chloride, Cl 431, C-Cl in NC(C(=O)O)C(=O)NCc1ccc(Cl)cc1 406
ΔH = 715 - 837 = -122 kJ/mol

NC(C=O)C(=O)NCC1CC1 + chloromethane, CCl → CC(=O)C(N)C(=O)NCC1CC1 + hydrogen chloride, Cl
Broken: C-H in NC(C=O)C(=O)NCC1CC1 392, C-Cl in chloromethane, CCl 350
Formed: C-C in CC(=O)C(N)C(=O)NCC1CC1 373, H-Cl in hydrogen chloride, Cl 431
ΔH = 742 - 804 = -62 kJ/mol

NC(C=O)C(=O)NCC=O + water, O → NC(C=O)C(=O)NCO + formaldehyde, C=O
Broken: C-C in NC(C=O)C(=O)NCC=O 320, O-H in water, O 496
Formed: C-O in NC(C=O)C(=O)NCO 384, C-H in formaldehyde, C=O 368
ΔH = 816 - 752 = 64 kJ/mol

NC(C=O)C(=O)NCOC(F)(F)F + water, O → NC(C=O)C(=O)O + NCOC(F)(F)F
Broken: C-N in NC(C=O)C(=O)NCOC(F)(F)F 425, O-H in water, O 496
Formed: C-O in NC(C=O)C(=O)O 466, N-H in NCOC(F)(F)F 436
ΔH = 921 - 902 = 19 kJ/mol

NC(C=O)C(=O)NCc1ccccc1 + methane, C → ethylbenzene, CCc1ccccc1 + NC(=O)C(N)C=O
Broken: C-N in NC(C=O)C(=O)NCc1ccccc1 373, C-H in methane, C 438
Formed: C-C in ethylbenzene, CCc1ccccc1 324, N-H in NC(=O)C(N)C=O 490
ΔH = 811 - 814 = -3 kJ/mol